**Conformers (computed, isolated molecules, atoms numbered as in the SMILES, hydrogens last, from a machine-learned potential, ±0.4 kJ/mol)**

**CC(=O)C=C=CCB(O)O**

conformer,shape,energy above the lowest (kJ/mol)
1,C1-C2-C4-C5 -171°; C5-C6-C7-B8 90°; C6-C7-B8-O9 149°; C7-B8-O9-H18 177°; C7-B8-O10-H19 1°; hydrogen bond O10-H···O3 1.92 Å,0.00
2,C1-C2-C4-C5 -172°; C5-C6-C7-B8 91°; C6-C7-B8-O9 149°; C7-B8-O9-H18 -3°; C7-B8-O10-H19 1°; hydrogen bond O10-H···O3 1.94 Å,13.03
3,C1-C2-C4-C5 1°; C5-C6-C7-B8 99°; C6-C7-B8-O9 157°; C7-B8-O9-H18 177°; C7-B8-O10-H19 2°,13.15

**CC(=O)C=C=CCC=O**

conformer,shape,energy above the lowest (kJ/mol)
1,C1-C2-C4-C5 1°; C5-C6-C7-C8 -126°; C6-C7-C8-O9 -2°,0.00
2,C1-C2-C4-C5 1°; C5-C6-C7-C8 136°; C6-C7-C8-O9 5°,1.20
3,C1-C2-C4-C5 2°; C5-C6-C7-C8 107°; C6-C7-C8-O9 117°,3.14
4,C1-C2-C4-C5 0°; C5-C6-C7-C8 109°; C6-C7-C8-O9 117°,3.16

**CC(=O)C=C=CCc1ccncc1**

conformer,shape,energy above the lowest (kJ/mol)
1,C1-C2-C4-C5 -2°; C5-C6-C7-C8 113°; C6-C7-C8-C9 86°,0.00
2,C1-C2-C4-C5 -1°; C5-C6-C7-C8 -118°; C6-C7-C8-C9 87°,0.14
3,C1-C2-C4-C5 -1°; C5-C6-C7-C8 -120°; C6-C7-C8-C9 -102°,0.22
4,C1-C2-C4-C5 0°; C5-C6-C7-C8 116°; C6-C7-C8-C9 98°,1.22